Conformers of CS/C=N\CC#N (computed, isolated molecules, atoms numbered as in the SMILES, hydrogens last, ±0.1 kcal/mol)

conformer: shape | relative energy (kcal/mol)
1: C1-S2-C3-N4 180°; C3-N4-C5-C6 -179° | 0.00
2: C1-S2-C3-N4 174°; C3-N4-C5-C6 79° | 0.22